# Isomers (computed, gas phase, 298.15 K)

## C3H2N2O2S2 (±1.7 kJ/mol)

| isomer | ΔH relative to the lowest isomer listed (kJ/mol) |
| --- | --- |
| O=[N+]([O-])c1csc(S)n1 | 0 |
| O=[N+]([O-])c1nc(S)cs1 | 13 |

## C4H3F3O4S (±2 kJ/mol)

| isomer | ΔH relative to the lowest isomer listed (kJ/mol) |
| --- | --- |
| C[S@@](=O)C(=O)C(=O)OC(F)(F)F | 0 |
| CS(=O)(=O)C(=O)C(=O)C(F)(F)F | 38 |

## C6H14N2O2 (±1.9 kJ/mol)

| isomer | ΔH relative to the lowest isomer listed (kJ/mol) |
| --- | --- |
| CN(C)COC(=O)CCN | 0 |
| C[C@@H](CN(C)C)C[N+](=O)[O-] | 268 |

## C9H11F (±0.8 kJ/mol)

| isomer | ΔH relative to the lowest isomer listed (kJ/mol) |
| --- | --- |
| F[C@H]1C=C[C@H](C2CC2)C=C1 | 0 |
| F[C@H]1C=C[C@@H](C2CC2)C=C1 | 0 |

## C7H12O2S (±0.8 kJ/mol)

| isomer | ΔH relative to the lowest isomer listed (kJ/mol) |
| --- | --- |
| C=CC/C=C/[C@@H](O)[S@](C)=O | 0 |
| C=CC/C=C/[C@@H](O)[S@@](C)=O | 2 |
| C=CC/C=C\[C@@H](O)[S@](C)=O | 5 |
| C=CC/C=C\[C@@H](O)[S@@](C)=O | 8 |

## C5H10FN3O (±1.9 kJ/mol)

| isomer | ΔH relative to the lowest isomer listed (kJ/mol) |
| --- | --- |
| NN[C@@H]1CC[C@]1(F)C(N)=O | 0 |
| NC(=O)N1CCN(F)CC1 | 25 |